Proton affinities of CN(C)CCCOO, calculated (isolated molecules, 298.15 K, from a machine-learned potential, ±1.9 kJ/mol)

ion formed,atom,proton affinity (kJ/mol)
C[NH+](C)CCCOO,N,980.9